Calculated reaction enthalpies from bond strengths (gas phase, 298.15 K, bond dissociation enthalpies in kcal/mol, machine-learned potential, ±0.5 kcal/mol):

C=C(C)C(C)CN + chloromethane (CCl) → C=C(C)C(C)C + NCCl
Broken: C-C in C=C(C)C(C)CN 68.5, C-Cl in chloromethane (CCl) 83.6
Formed: C-C in C=C(C)C(C)C 75.1, C-Cl in NCCl 81.9
ΔH = 152.1 - 157.0 = -4.9 kcal/mol

C=CCC(C)CN + methane (C) → C=CCC(C)C + methylamine (CN)
Broken: C-C in C=CCC(C)CN 81.3, C-H in methane (C) 104.7
Formed: C-C in C=CCC(C)C 88.8, C-H in methylamine (CN) 92.7
ΔH = 186.0 - 181.5 = 4.5 kcal/mol